## Calculated tautomeric equilibria (gas phase, 298.15 K, ±1.7 kJ/mol)

tautomer A,tautomer B,ΔH (A to B) (kJ/mol),ΔG (A to B) (kJ/mol),B at equilibrium (%)
C=CC([SiH3])N=CCC#CC,C=CC([SiH3])NC=CC#CC,-8,-6,92
CC(O)=CCCCN,CC(=O)CCCCN,-46,-44,>99
C=C(O)CCCCN,CC(=O)CCCCN,-52,-49,>99
C=CC(OC(O)=CC(C)C)SC,C=CC(OC(=O)CC(C)C)SC,-118,-115,>99